One bond to hydrogen stretched or pressed, calculated positions (Å) and forces (kcal/mol/Å, ±0.2). Atoms in the order of the SMILES, hydrogens last

molecule	bond	relaxed length (Å)	length (Å)	force on H, away from its neighbour (kcal/mol/Å)	energy above the relaxed shape (kcal/mol)
O=C(O)Cc1ccc([C@H]2CO2)o1	C7–H17	1.076	1.183	-67.3	4.0

# O=C(O)Cc1ccc([C@H]2CO2)o1

atom	x (Å)	y (Å)	z (Å)	Fx (kcal/mol/Å)	Fy (kcal/mol/Å)	Fz (kcal/mol/Å)
O1	-1.674	-2.334	-0.134	0.6	-0.4	0.1
C2	-0.666	-2.848	0.266	-0.9	0.4	0.0
O3	-0.435	-4.176	0.191	0.5	0.3	0.2
C4	0.496	-2.144	0.928	-0.1	-0.6	-0.2
C5	0.396	-0.670	0.866	0.0	0.7	0.1
C6	0.125	0.287	1.786	-0.5	0.1	1.7
C7	0.153	1.539	1.091	-9.3	58.6	23.7
C8	0.439	1.241	-0.199	0.0	2.5	-0.2
C9	0.589	2.064	-1.407	-0.7	0.6	0.1
C10	-0.527	2.870	-1.914	0.9	-0.3	0.4
O11	0.545	3.467	-1.181	-0.1	-0.1	-0.3
O12	0.599	-0.102	-0.358	-0.1	-0.1	0.2
H13	-1.217	-4.564	-0.221	-0.3	-0.1	-0.2
H14	1.415	-2.501	0.462	0.3	0.1	0.1
H15	0.525	-2.467	1.968	0.1	0.0	0.0
H16	-0.073	0.121	2.831	0.1	0.0	-0.3
H17	-0.018	2.625	1.527	9.9	-61.6	-25.3
H18	1.344	1.732	-2.110	0.2	-0.2	-0.1
H19	-0.561	3.130	-2.964	-0.1	0.1	-0.2
H20	-1.471	2.829	-1.387	-0.2	0.0	0.2